Dissociation curves (calculated, isolated molecules, molecules kept rigid in the shapes that they have in contact, zero with the same shapes far apart, ±0.4 kJ/mol)

CCN=C=N and CSC (dimethyl sulfide), H···S:

distance (Å)  energy (kJ/mol)
2.08          -10
2.28          -20
2.48          -22
2.68          -21
2.88          -18
3.18          -14
3.48          -10
3.98          -6
4.48          -4
5.48          -1
6.48          -1
8.48          0

COC/C=N/N and c1ccccc1 (benzene), C···C:

distance (Å)  energy (kJ/mol)
2.89          -10
3.09          -19
3.29          -21
3.49          -20
3.69          -18
3.99          -14
4.29          -10
4.79          -6
5.29          -4
6.29          -2
7.29          -1
9.29          0